Deprotonation enthalpies (calculated, isolated molecules, 298.15 K, ±2 kJ/mol)

COC1CCCC(N)C1:

ion formed: atom; deprotonation enthalpy (kJ/mol)
COC1CCCC([NH-])C1: N; 1639.2

O=C(O)c1ccc(S)o1:

O=C(O)c1ccc([S-])o1: S; 1343.2
O=C([O-])c1ccc(S)o1: O; 1404.8

C=CCSC=CCN:

C=CCSC=CC[NH-]: N; 1626.5